A relaxed molecule, computed positions (Å). Atoms in the order of the SMILES, hydrogens last

## NC/C=C/C=C/CCl

18
NC/C=C/C=C/CCl
N 0.176 2.871 -2.181
C -0.219 1.466 -2.282
C 0.398 0.689 -1.166
C -0.293 -0.071 -0.307
C 0.323 -0.817 0.773
C -0.357 -1.597 1.625
C 0.297 -2.364 2.713
Cl -0.292 -1.818 4.324
H -0.218 3.281 -1.344
H -0.184 3.398 -2.966
H 0.162 1.092 -3.235
H -1.303 1.303 -2.279
H 1.474 0.781 -1.059
H -1.371 -0.148 -0.411
H 1.400 -0.728 0.881
H -1.434 -1.687 1.539
H 0.065 -3.424 2.666
H 1.374 -2.227 2.709

Bonds of each atom but hydrogen, with their lengths:
N1: C2 1.463, H9 1.012, H10 1.012
C2: N1 1.463, C3 1.493, H11 1.092, H12 1.096
C3: C2 1.493, C4 1.339, H13 1.085
C4: C3 1.339, C5 1.450, H14 1.086
C5: C4 1.450, C6 1.340, H15 1.086
C6: C5 1.340, C7 1.483, H16 1.084
C7: C6 1.483, Cl8 1.800, H17 1.086, H18 1.086
Cl8: C7 1.800

Double bonds: C3=C4, C5=C6

C3=C4 E: C2 and C5 on opposite sides
C5=C6 E: C4 and C7 on opposite sides